## Reaction enthalpies from bond strengths (computed, gas phase, 298.15 K, bond dissociation enthalpies in kcal/mol, machine-learned potential, ±0.6 kcal/mol)

O=CCC(O)c1ccc([N+](=O)[O-])cc1 + Br -> O=CCBr + O=[N+]([O-])c1ccc(CO)cc1
Broken: C-C in O=CCC(O)c1ccc([N+](=O)[O-])cc1 67.8, Br-H in Br 87.2
Formed: C-Br in O=CCBr 61.3, C-H in O=[N+]([O-])c1ccc(CO)cc1 81.1
ΔH = 155.0 - 142.4 = 12.6 kcal/mol